## Conformers (calculated, gas phase, atoms numbered as in the SMILES, hydrogens last, ±0.4 kJ/mol)

### C#C[C@@H]1C[C@H](C(C)C)CO1

conformer: shape; energy above the lowest (kJ/mol)
1: C4-C5-C6-C7 61°; 0.00
2: C4-C5-C6-C7 -65°; 4.37
3: C4-C5-C6-C7 66°; 7.05
4: C4-C5-C6-C7 -58°; 7.51

### C#C[C@@H]1C[C@@H](C(N)=O)CO1

conformer: shape | energy above the lowest (kJ/mol)
1: C4-C5-C6-N7 69°; C5-C6-N7-H16 8°; hydrogen bond N7-H···O10 2.16 Å | 0.00
2: C4-C5-C6-N7 -119°; C5-C6-N7-H16 -3° | 4.49
3: C4-C5-C6-N7 -136°; C5-C6-N7-H16 5° | 5.20
4: C4-C5-C6-N7 -171°; C5-C6-N7-H16 -5° | 7.51

### C#C[C@@H]1C[C@H](C(N)=O)CO1

1: C4-C5-C6-N7 -70°; C5-C6-N7-H16 178°; hydrogen bond N7-H···O10 2.16 Å | 0.00
2: C4-C5-C6-N7 139°; C5-C6-N7-H16 -180° | 5.98
3: C4-C5-C6-N7 134°; C5-C6-N7-H16 177° | 6.19
4: C4-C5-C6-N7 56°; C5-C6-N7-H16 -178° | 9.95

### C#C[C@@H]1C[C@@H](C=C)CO1

conformer: shape; energy above the lowest (kJ/mol)
1: C4-C5-C6-C7 -122°; 0.00
2: C4-C5-C6-C7 -7°; 4.71
3: C4-C5-C6-C7 101°; 5.33
4: C4-C5-C6-C7 125°; 5.71